**Calculated bond dissociation enthalpy by substituent (isolated molecules, 298.15 K, ±2 kJ/mol)**

substituent: molecule | product | bond dissociation enthalpy (kJ/mol)
hydroxymethyl: COC(N)C(=O)NCCO | CO[C](N)C(=O)NCCO + [H] | 361.9
carbamoyl: COC(N)C(=O)NCC(N)=O | CO[C](N)C(=O)NCC(N)=O + [H] | 360.4
methoxycarbonyl: COC(=O)CNC(=O)C(N)OC | CO[C](N)C(=O)NCC(=O)OC + [H] | 353.2
acetoxy: COC(N)C(=O)NCOC(C)=O | CO[C](N)C(=O)NCOC(C)=O + [H] | 348.4
cyano: COC(N)C(=O)NCC#N | CO[C](N)C(=O)NCC#N + [H] | 350.6
ethyl: CCCNC(=O)C(N)OC | CCCNC(=O)[C](N)OC + [H] | 355.3
carboxy: COC(N)C(=O)NCC(=O)O | CO[C](N)C(=O)NCC(=O)O + [H] | 351.2
cyclopropyl: COC(N)C(=O)NCC1CC1 | CO[C](N)C(=O)NCC1CC1 + [H] | 355.8
tert-butyl: COC(N)C(=O)NCC(C)(C)C | CO[C](N)C(=O)NCC(C)(C)C + [H] | 355.4
H: CNC(=O)C(N)OC | CNC(=O)[C](N)OC + [H] | 355.6
trifluoromethyl: COC(N)C(=O)NCC(F)(F)F | CO[C](N)C(=O)NCC(F)(F)F + [H] | 351.9
methylsulfonyl: COC(N)C(=O)NCS(C)(=O)=O | CO[C](N)C(=O)NCS(C)(=O)=O + [H] | 347.1
benzyl: COC(N)C(=O)NCCc1ccccc1 | CO[C](N)C(=O)NCCc1ccccc1 + [H] | 356.9
formyl: COC(N)C(=O)NCC=O | CO[C](N)C(=O)NCC=O + [H] | 352.3
methylthio: COC(N)C(=O)NCSC | CO[C](N)C(=O)NCSC + [H] | 352.7
ethynyl: C#CCNC(=O)C(N)OC | C#CCNC(=O)[C](N)OC + [H] | 354.1
aminomethyl: COC(N)C(=O)NCCN | CO[C](N)C(=O)NCCN + [H] | 353.4
hydroxy: COC(N)C(=O)NCO | CO[C](N)C(=O)NCO + [H] | 350.6
nitro: COC(N)C(=O)NC[N+](=O)[O-] | CO[C](N)C(=O)NC[N+](=O)[O-] + [H] | 346.7
4-pyridyl: COC(N)C(=O)NCc1ccncc1 | CO[C](N)C(=O)NCc1ccncc1 + [H] | 353.8